Computed electron affinities of radicals (gas phase, 298.15 K, from a machine-learned potential, ±0.03 eV)

| radical | anion | electron affinity (eV) |
| --- | --- | --- |
| CC(C)(C)c1cocc1CC[O] | CC(C)(C)c1cocc1CC[O-] | 2.195 |
| CC(C)(C)C1=N[N]c2c1ccnc2NC(=O)n1nnnc1N | CC(C)(C)c1n[n-]c2c(NC(=O)n3nnnc3N)nccc12 | 3.518 |
| CC(C)(C)c1n[nH]c2c([N]C(=O)n3nnnc3N)nccc12 | CC(C)(C)c1n[nH]c2c([N-]C(=O)n3nnnc3N)nccc12 | 4.200 |
| CC(C)(C)c1n[nH]c2c(NC(=O)n3nnnc3[NH])nccc12 | CC(C)(C)c1n[nH]c2c(NC(=O)n3nnnc3[NH-])nccc12 | 3.777 |
| CC(C)(C)c1nc(C(=O)[N]c2cnncn2)c(N)s1 | CC(C)(C)c1nc(C(=O)[N-]c2cnncn2)c(N)s1 | 3.856 |
| CC(C)(C)c1nc(C(=O)Nc2cnncn2)c([NH])s1 | CC(C)(C)c1nc(C(=O)Nc2cnncn2)c([NH-])s1 | 2.997 |